**Calculated reaction enthalpies from bond strengths (isolated molecules, 298.15 K, bond dissociation enthalpies in kcal/mol, from a machine-learned potential, ±0.6 kcal/mol)**

CC(C)(C)C1CCC(=O)C(F)C1 + F -> CC(C)(C)F + O=C1CCCCC1F: ΔH 3.5 kcal/mol
  broken: C-C in CC(C)(C)C1CCC(=O)C(F)C1 83.8, F-H in F 136.3
  formed: C-F in CC(C)(C)F 116.8, C-H in O=C1CCCCC1F 99.8